## Enthalpies of isomers (calculated, isolated molecules, 298.15 K)

### C15H16N6O2 (±0.04 eV)

isomer: enthalpy above the lowest of these (eV)
- Cc1c(C(C)C)ccc2c(Cn3nnc([N+](=O)[O-])n3)ccnc12: 4.698
- O=C(O[C@@]12CCC[C@@H]1NCC2)n1cnc(C#Cn2ccnn2)c1: 3.703
- C[C@@H](Oc1cncc2[nH]cc(NO)c12)[C@H]1CCc2ncnnc21: 3.638
- CNc1ccc(NC)c(C(=N/O)/N=C/c2ncncc2C=O)c1: 3.440
- O=C(NC1(C#Cc2nnn[nH]2)CCNCC1)c1cccc(O)c1: 3.289
- CC(=O)N[C@@H](Cc1nc(C#N)ncc1N)c1cc(N)ccc1O: 0.000

### C6H10Br2 (±0.008 eV)

- Br[C@@H]1CCCC[C@@H]1Br: 0.073
- Br[C@@H]1CCCC[C@H]1Br: 0.000